## Reaction enthalpies from bond strengths, calculated (isolated molecules, 298.15 K, bond dissociation enthalpies in kJ/mol, ±1.9 kJ/mol)

CC(C=O)N=O + hydrogen chloride (Cl) → CC(Cl)(C=O)N=O + hydrogen ([H][H]); broken C-H in CC(C=O)N=O 259.2, Cl-H in hydrogen chloride (Cl) 431.1; formed C-Cl in CC(Cl)(C=O)N=O 186.1, H-H in hydrogen ([H][H]) 435.4; ΔH 690.3 - 621.5 = 68.8 kJ/mol

FC1CCNCC1 + chloromethane (CCl) → methane (C) + FC1CCN(Cl)CC1; broken H-N in FC1CCNCC1 398.7, C-Cl in chloromethane (CCl) 349.7; formed H-C in methane (C) 438.0, N-Cl in FC1CCN(Cl)CC1 247.3; ΔH 748.4 - 685.3 = 63.1 kJ/mol